## Enthalpies of homolysis (computed, isolated molecules, 298.15 K, some bonds left out, from a machine-learned potential, ±0.02 eV)

### COCNC1CCO1

bond: radicals formed, enthalpy of homolysis (eV)
- C-H: COCNC1[CH]CO1 + hydrogen atom ([H]), 4.447
- N-H: COC[N]C1CCO1 + hydrogen atom ([H]), 4.307
- C-H: [CH2]OCNC1CCO1 + hydrogen atom ([H]), 4.203
- C-H: COCN[C]1CCO1 + hydrogen atom ([H]), 4.171
- C-H: COCNC1C[CH]O1 + hydrogen atom ([H]), 4.154
- C-H: CO[CH]NC1CCO1 + hydrogen atom ([H]), 4.137
- C-N: COC[NH] + [CH]1CCO1, 3.869
- C-N: [CH2]OC + [NH]C1CCO1, 3.716
- C-O: methyl radical ([CH3]) + [O]CNC1CCO1, 3.652
- C-O: methoxy radical (C[O]) + [CH2]NC1CCO1, 3.622

### COc1nnccc1C#CC1CCOC1

- C-C: COc1[c]ccnn1 + [C]#CC1CCOC1, 6.033
- C-H: COc1nnc[c]c1C#CC1CCOC1 + hydrogen atom ([H]), 4.900
- C-H: COc1nn[c]cc1C#CC1CCOC1 + hydrogen atom ([H]), 4.754
- C-O: methoxy radical (C[O]) + C(#CC1CCOC1)c1[c]nncc1, 4.574
- C-H: [CH2]Oc1nnccc1C#CC1CCOC1 + hydrogen atom ([H]), 4.302
- C-H: COc1nnccc1C#CC1[CH]COC1 + hydrogen atom ([H]), 4.291
- C-H: COc1nnccc1C#CC1[CH]OCC1 + hydrogen atom ([H]), 4.096
- C-H: COc1nnccc1C#CC1C[CH]OC1 + hydrogen atom ([H]), 4.062
- C-H: COc1nnccc1C#C[C]1CCOC1 + hydrogen atom ([H]), 3.595
- C-O: methyl radical ([CH3]) + [O]c1nnccc1C#CC1CCOC1, 3.229

### NC(C(=O)NCCl)c1cccs1

- C-H: NC(C(=O)NCCl)c1cc[c]s1 + hydrogen atom ([H]), 5.101
- C-H: NC(C(=O)NCCl)c1c[c]cs1 + hydrogen atom ([H]), 5.014
- C-H: NC(C(=O)NCCl)c1[c]ccs1 + hydrogen atom ([H]), 5.010
- N-H: NC(C(=O)[N]CCl)c1cccs1 + hydrogen atom ([H]), 4.852
- N-H: [NH]C(C(=O)NCCl)c1cccs1 + hydrogen atom ([H]), 4.413
- C-N: NC([C]=O)c1cccs1 + [NH]CCl, 4.296
- C-N: [NH]C(=O)C(N)c1cccs1 + [CH2]Cl, 4.177
- C-H: NC(C(=O)N[CH]Cl)c1cccs1 + hydrogen atom ([H]), 4.120
- C-C: N[CH]C(=O)NCCl + [c]1cccs1, 3.943
- C-Cl: [CH2]NC(=O)C(N)c1cccs1 + chlorine atom ([Cl]), 3.385
- C-H: N[C](C(=O)NCCl)c1cccs1 + hydrogen atom ([H]), 3.210
- C-N: amino radical ([NH2]) + O=C([CH]c1cccs1)NCCl, 3.094
- C-C: N[CH]c1cccs1 + O=[C]NCCl, 3.032

### C#Cc1cccc(Cc2ccccc2)c1

- C-C: [C]#C + [c]1cccc(Cc2ccccc2)c1, 6.056
- C-H: [C]#Cc1cccc(Cc2ccccc2)c1 + hydrogen atom ([H]), 5.655
- C-H: C#Cc1[c]ccc(Cc2ccccc2)c1 + hydrogen atom ([H]), 4.951
- C-H: C#Cc1[c]c(Cc2ccccc2)ccc1 + hydrogen atom ([H]), 4.937
- C-H: C#Cc1cccc(Cc2cc[c]cc2)c1 + hydrogen atom ([H]), 4.896
- C-H: C#Cc1cc[c]c(Cc2ccccc2)c1 + hydrogen atom ([H]), 4.896
- C-H: C#Cc1c[c]cc(Cc2ccccc2)c1 + hydrogen atom ([H]), 4.887
- C-H: C#Cc1cccc(Cc2[c]cccc2)c1 + hydrogen atom ([H]), 4.882
- C-H: C#Cc1cccc(Cc2c[c]ccc2)c1 + hydrogen atom ([H]), 4.879
- C-C: C#Cc1c[c]ccc1 + benzyl radical ([CH2]c1ccccc1), 3.942
- C-C: C#Cc1cccc([CH2])c1 + phenyl radical ([c]1ccccc1), 3.935
- C-H: C#Cc1cccc([CH]c2ccccc2)c1 + hydrogen atom ([H]), 3.606

### N#Cc1ccc2ccc(CO)cc2n1

- C-C: [C]#N + OCc1ccc2cc[c]nc2c1, 5.421
- C-H: N#Cc1ccc2ccc(CO)[c]c2n1 + hydrogen atom ([H]), 5.005
- C-H: N#Cc1[c]cc2ccc(CO)cc2n1 + hydrogen atom ([H]), 4.979
- C-H: N#Cc1ccc2c[c]c(CO)cc2n1 + hydrogen atom ([H]), 4.945
- C-H: N#Cc1c[c]c2ccc(CO)cc2n1 + hydrogen atom ([H]), 4.909
- C-H: N#Cc1ccc2[c]cc(CO)cc2n1 + hydrogen atom ([H]), 4.908
- O-H: N#Cc1ccc2ccc(C[O])cc2n1 + hydrogen atom ([H]), 4.577
- C-C: N#Cc1ccc2cc[c]cc2n1 + [CH2]O, 4.336
- C-H: N#Cc1ccc2ccc([CH]O)cc2n1 + hydrogen atom ([H]), 3.548
- C-O: [CH2]c1ccc2ccc(C#N)nc2c1 + hydroxyl radical ([OH]), 3.502

### C=CCOCC=CCl

- C-H: [CH]=CCOCC=CCl + hydrogen atom ([H]), 4.835
- C-H: C=CCOC[C]=CCl + hydrogen atom ([H]), 4.744
- C-H: C=[C]COCC=CCl + hydrogen atom ([H]), 4.738
- C-H: C=CCOCC=[C]Cl + hydrogen atom ([H]), 4.702
- C-C: [CH2]OCC=C + [CH]=CCl, 4.276
- C-C: vinyl radical ([CH]=C) + [CH2]OCC=CCl, 4.227
- C-Cl: [CH]=CCOCC=C + chlorine atom ([Cl]), 4.140
- C-H: C=C[CH]OCC=CCl + hydrogen atom ([H]), 3.518
- C-H: C=CCO[CH]C=CCl + hydrogen atom ([H]), 3.471
- C-O: allyl radical ([CH2]C=C) + [O]CC=CCl, 3.079
- C-O: C=CC[O] + [CH2]C=CCl, 3.010